Molecules in contact, calculated (gas phase, best geometry found, against the relaxed molecules far apart, ±0.4 kJ/mol)

pair: binding energy (kJ/mol); closest contact
- C=C[C@@H]1C=CC1 with hydrogen chloride (Cl): 17; C···H 2.38 Å
- OB(O)[C@@H]1CS1 with benzonitrile (N#Cc1ccccc1): 14; H···N 1.95 Å

16
C=C[C@@H]1C=CC1 and Cl, binding energy 17 kJ/mol
C -0.4580 -1.6272 -1.5050
C 0.1680 -1.0298 -0.4876
C 0.2818 0.4443 -0.3097
C 1.6865 0.9745 -0.0678
C 1.4172 1.4251 1.1645
C -0.0265 0.9781 1.1365
H -0.9316 -1.0473 -2.2871
H -0.5018 -2.7038 -1.5868
H 0.6436 -1.6365 0.2776
H -0.2711 0.9677 -1.0919
H 2.5700 0.9681 -0.6900
H 2.0076 1.9313 1.9142
H -0.7768 1.7670 1.1706
H -0.2995 0.2006 1.8501
Cl -3.2962 -0.5969 0.5319
H -2.2132 -1.0153 -0.0196

24
OB(O)[C@@H]1CS1 and N#Cc1ccccc1, binding energy 14 kJ/mol
O -1.8156 -0.2166 2.3169
B -2.9482 0.2564 1.7608
O -2.8826 1.1240 0.7010
C -4.3253 -0.2142 2.3514
C -4.3543 -1.2507 3.4090
S -4.7769 -1.9032 1.7758
H -1.0090 0.0401 1.8465
H -3.7467 1.3634 0.3678
H -5.1785 0.4545 2.3260
H -3.4000 -1.5827 3.7913
H -5.1747 -1.2368 4.1117
N 0.6237 0.3036 0.8103
C 1.3973 0.2901 -0.0485
C 2.3524 0.2676 -1.1174
C 3.5253 -0.4769 -0.9803
C 4.4414 -0.5019 -2.0224
C 4.1890 0.2098 -3.1909
C 3.0187 0.9508 -3.3227
C 2.0949 0.9837 -2.2878
H 3.7078 -1.0260 -0.0685
H 5.3500 -1.0769 -1.9225
H 4.9051 0.1870 -3.9997
H 2.8247 1.5021 -4.2310
H 1.1814 1.5528 -2.3768